**Effects of one substituent (computed, gas phase)**

Length of the C=O bond

| substituent | molecule | length of the C=O bond (Å) |
| --- | --- | --- |
| acetamido | CC(=O)NCC(=O)CP(=O)(O)O | 1.207 |
| trifluoromethyl | O=C(CC(F)(F)F)CP(=O)(O)O | 1.214 |
| H | CC(=O)CP(=O)(O)O | 1.217 |
| acetyl | CC(=O)CC(=O)CP(=O)(O)O | 1.207 |
| isopropyl | CC(C)CC(=O)CP(=O)(O)O | 1.219 |
| tert-butyl | CC(C)(C)CC(=O)CP(=O)(O)O | 1.220 |
| methylthio | CSCC(=O)CP(=O)(O)O | 1.219 |
| phenyl | O=C(Cc1ccccc1)CP(=O)(O)O | 1.218 |

| substituent | molecule | length of the C=O bond (Å) |
| --- | --- | --- |
| 4-methoxyphenyl | COc1ccc(C(=C=O)Cc2cccs2)cc1 | 1.164 |
| fluoro | O=C=C(F)Cc1cccs1 | 1.167 |
| cyclopropyl | O=C=C(Cc1cccs1)C1CC1 | 1.165 |
| amino | NC(=C=O)Cc1cccs1 | 1.167 |
| cyanomethyl | N#CCC(=C=O)Cc1cccs1 | 1.164 |
| H | O=C=CCc1cccs1 | 1.163 |

Length of the N:N bond

| substituent | molecule | length of the N:N bond (Å) |
| --- | --- | --- |
| mercapto | Sc1cc(-c2ccccc2)n[nH]1 | 1.336 |
| H | c1ccc(-c2cc[nH]n2)cc1 | 1.341 |
| acetamido | CC(=O)Nc1cc(-c2ccccc2)n[nH]1 | 1.346 |
| methylsulfonyl | CS(=O)(=O)c1cc(-c2ccccc2)n[nH]1 | 1.333 |
| ethynyl | C#Cc1cc(-c2ccccc2)n[nH]1 | 1.336 |
| hydroxymethyl | OCc1cc(-c2ccccc2)n[nH]1 | 1.342 |
| hydroxy | Oc1cc(-c2ccccc2)n[nH]1 | 1.353 |
| acetoxy | CC(=O)Oc1cc(-c2ccccc2)n[nH]1 | 1.346 |
| methoxycarbonyl | COC(=O)c1cc(-c2ccccc2)n[nH]1 | 1.331 |
| methyl | Cc1cc(-c2ccccc2)n[nH]1 | 1.345 |
| dimethylamino | CN(C)c1cc(-c2ccccc2)n[nH]1 | 1.355 |
| bromo | Brc1cc(-c2ccccc2)n[nH]1 | 1.343 |
| acetyl | CC(=O)c1cc(-c2ccccc2)n[nH]1 | 1.331 |
| isopropyl | CC(C)c1cc(-c2ccccc2)n[nH]1 | 1.344 |
| benzyl | c1ccc(Cc2cc(-c3ccccc3)n[nH]2)cc1 | 1.344 |
| ethyl | CCc1cc(-c2ccccc2)n[nH]1 | 1.344 |
| methoxy | COc1cc(-c2ccccc2)n[nH]1 | 1.353 |
| trifluoromethyl | FC(F)(F)c1cc(-c2ccccc2)n[nH]1 | 1.336 |
| vinyl | C=Cc1cc(-c2ccccc2)n[nH]1 | 1.341 |
| amino | Nc1cc(-c2ccccc2)n[nH]1 | 1.350 |
| aminomethyl | NCc1cc(-c2ccccc2)n[nH]1 | 1.342 |
| phenyl | c1ccc(-c2cc(-c3ccccc3)[nH]n2)cc1 | 1.342 |
| nitro | O=[N+]([O-])c1cc(-c2ccccc2)n[nH]1 | 1.333 |
| carbamoyl | NC(=O)c1cc(-c2ccccc2)n[nH]1 | 1.332 |
| methylthio | CSc1cc(-c2ccccc2)n[nH]1 | 1.336 |
| cyano | N#Cc1cc(-c2ccccc2)n[nH]1 | 1.333 |
| chloro | Clc1cc(-c2ccccc2)n[nH]1 | 1.343 |
| cyclopropyl | c1ccc(-c2cc(C3CC3)[nH]n2)cc1 | 1.343 |
| formyl | O=Cc1cc(-c2ccccc2)n[nH]1 | 1.331 |
| fluoro | Fc1cc(-c2ccccc2)n[nH]1 | 1.351 |
| carboxy | O=C(O)c1cc(-c2ccccc2)n[nH]1 | 1.330 |
| tert-butyl | CC(C)(C)c1cc(-c2ccccc2)n[nH]1 | 1.344 |